Bond strengths (calculated, isolated molecules, 298.15 K, some bonds left out, ±0.5 kcal/mol):

CCc1ncc(O)cn1:

bond: radicals formed | bond dissociation enthalpy (kcal/mol)
- C-C: methyl radical, [CH3] + [CH2]c1ncc(O)cn1 | 79.6
- O-H: CCc1ncc([O])cn1 + hydrogen atom, [H] | 87.9
- C-H: C[CH]c1ncc(O)cn1 + hydrogen atom, [H] | 88.0
- C-H: [CH2]Cc1ncc(O)cn1 + hydrogen atom, [H] | 102.2
- C-C: ethyl radical, [CH2]C + Oc1cn[c]nc1 | 102.3
- C-H: CCc1n[c]c(O)cn1 + hydrogen atom, [H] | 104.9
- C-O: CCc1nc[c]cn1 + hydroxyl radical, [OH] | 111.0

O=C(OCCO)C(O)F:

- C-C: [CH2]OC(=O)C(O)F + [CH2]O | 88.0
- C-C: O=[C]OCCO + O[CH]F | 90.4
- C-H: O=C(OCCO)[C](O)F + hydrogen atom, [H] | 91.6
- C-H: O=C(OC[CH]O)C(O)F + hydrogen atom, [H] | 91.7
- C-O: [CH2]COC(=O)C(O)F + hydroxyl radical, [OH] | 95.3
- C-O: O=C([CH]F)OCCO + hydroxyl radical, [OH] | 97.5
- C-H: O=C(O[CH]CO)C(O)F + hydrogen atom, [H] | 101.0
- C-O: O=[C]C(O)F + [O]CCO | 101.8
- C-F: O=C([CH]O)OCCO + fluorine atom, [F] | 102.0
- O-H: [O]CCOC(=O)C(O)F + hydrogen atom, [H] | 107.0
- O-H: [O]C(F)C(=O)OCCO + hydrogen atom, [H] | 108.8

N#CCC1=CC1:

- C-H: N#C[CH]C1=CC1 + hydrogen atom, [H] | 80.1
- C-C: [CH2]C#N + [C]1=CC1 | 92.7
- C-H: N#CCC1=C[CH]1 + hydrogen atom, [H] | 99.9
- C-C: [C]#N + [CH2]C1=CC1 | 102.9
- C-H: N#CCC1=[C]C1 + hydrogen atom, [H] | 110.5

CCC(O)C#N:

- C-C: ethyl radical, [CH2]C + N#C[CH]O | 78.3
- C-O: CC[CH]C#N + hydroxyl radical, [OH] | 84.6
- C-H: CC[C](O)C#N + hydrogen atom, [H] | 85.8
- C-C: methyl radical, [CH3] + [CH2]C(O)C#N | 92.0
- C-H: C[CH]C(O)C#N + hydrogen atom, [H] | 100.6
- C-H: [CH2]CC(O)C#N + hydrogen atom, [H] | 101.4
- O-H: CCC([O])C#N + hydrogen atom, [H] | 107.8
- C-C: CC[CH]O + [C]#N | 114.2

Cc1ccc(CCO)o1:

- C-C: [CH2]c1ccc(C)o1 + [CH2]O | 72.1
- C-H: Cc1ccc([CH]CO)o1 + hydrogen atom, [H] | 86.1
- C-H: [CH2]c1ccc(CCO)o1 + hydrogen atom, [H] | 86.7
- C-H: Cc1ccc(C[CH]O)o1 + hydrogen atom, [H] | 95.5
- C-O: [CH2]Cc1ccc(C)o1 + hydroxyl radical, [OH] | 96.0
- O-H: Cc1ccc(CC[O])o1 + hydrogen atom, [H] | 106.1
- C-C: methyl radical, [CH3] + OCCc1cc[c]o1 | 113.0
- C-C: Cc1cc[c]o1 + [CH2]CO | 113.4
- C-H: Cc1[c]cc(CCO)o1 + hydrogen atom, [H] | 119.8
- C-H: Cc1c[c]c(CCO)o1 + hydrogen atom, [H] | 119.8

Oc1cccc(F)c1:

- O-H: [O]c1cccc(F)c1 + hydrogen atom, [H] | 88.3
- C-O: hydroxyl radical, [OH] + Fc1c[c]ccc1 | 111.5
- C-H: Oc1c[c]cc(F)c1 + hydrogen atom, [H] | 112.9
- C-H: Oc1[c]ccc(F)c1 + hydrogen atom, [H] | 114.1
- C-H: Oc1[c]c(F)ccc1 + hydrogen atom, [H] | 116.1
- C-H: Oc1cc[c]c(F)c1 + hydrogen atom, [H] | 116.2
- C-F: Oc1c[c]ccc1 + fluorine atom, [F] | 126.4

C#CCCC(N)O:

- C-C: C#C[CH2] + [CH2]C(N)O | 79.8
- C-N: C#CCC[CH]O + amino radical, [NH2] | 87.8
- C-C: C#CC[CH2] + N[CH]O | 88.0
- C-H: C#C[CH]CC(N)O + hydrogen atom, [H] | 88.9
- C-H: C#CCC[C](N)O + hydrogen atom, [H] | 93.7
- C-O: C#CCC[CH]N + hydroxyl radical, [OH] | 94.3
- C-H: C#CC[CH]C(N)O + hydrogen atom, [H] | 101.2
- N-H: C#CCCC([NH])O + hydrogen atom, [H] | 101.5
- O-H: C#CCCC(N)[O] + hydrogen atom, [H] | 106.4
- C-C: [C]#C + [CH2]CC(N)O | 125.6
- C-H: [C]#CCCC(N)O + hydrogen atom, [H] | 133.0

CSC(O)C(=O)OCF:

- C-S: C[S] + O=C([CH]O)OCF | 57.5
- C-S: methyl radical, [CH3] + O=C(OCF)C(O)[S] | 76.2
- C-H: CS[C](O)C(=O)OCF + hydrogen atom, [H] | 80.3
- C-O: CS[CH]C(=O)OCF + hydroxyl radical, [OH] | 80.7
- C-C: CS[CH]O + O=[C]OCF | 85.4
- C-O: CSC(O)C([O])=O + [CH2]F | 90.4
- C-O: CSC(O)[C]=O + [O]CF | 95.3
- C-H: [CH2]SC(O)C(=O)OCF + hydrogen atom, [H] | 95.5
- C-H: CSC(O)C(=O)O[CH]F + hydrogen atom, [H] | 102.8
- O-H: CSC([O])C(=O)OCF + hydrogen atom, [H] | 105.3
- C-F: [CH2]OC(=O)C(O)SC + fluorine atom, [F] | 114.9